**Conformers (computed, isolated molecules, atoms numbered as in the SMILES, hydrogens last, ±0.4 kJ/mol)**

C#CCCC(C)(C)C:

| conformer | shape | ΔE (kJ/mol) |
| --- | --- | --- |
| 1 | C2-C3-C4-C5 -180°; C3-C4-C5-C6 61° | 0.00 |
| 2 | C2-C3-C4-C5 81°; C3-C4-C5-C6 -59° | 4.76 |

C#CCCC(C)=O:

| conformer | shape | ΔE (kJ/mol) |
| --- | --- | --- |
| 1 | C2-C3-C4-C5 -180°; C3-C4-C5-C6 -179° | 0.00 |
| 2 | C2-C3-C4-C5 -65°; C3-C4-C5-C6 117° | 4.25 |
| 3 | C2-C3-C4-C5 58°; C3-C4-C5-C6 42° | 6.61 |
| 4 | C2-C3-C4-C5 -180°; C3-C4-C5-C6 99° | 7.74 |

C#CCCC(F)F:

| conformer | shape | ΔE (kJ/mol) |
| --- | --- | --- |
| 1 | C2-C3-C4-C5 64°; C3-C4-C5-F6 -179° | 0.00 |
| 2 | C2-C3-C4-C5 -180°; C3-C4-C5-F6 -58° | 1.87 |
| 3 | C2-C3-C4-C5 78°; C3-C4-C5-F6 58° | 9.84 |
| 4 | C2-C3-C4-C5 -71°; C3-C4-C5-F6 -172° | 10.08 |